Reaction energies (calculated, isolated molecules, 298.15 K, ±0.5 to 1.2 kcal/mol)

reaction: type | heat of reaction (kcal/mol) | ΔG (kcal/mol)
C=Cc1cncnc1C + hydrogen chloride (Cl) = Cc1ncncc1CCCl: addition of hydrogen chloride to the C=C bond | -13.0 | -2.7
C=Cc1cncnc1C + hydrogen bromide (Br) = Cc1ncncc1C(C)Br: addition of hydrogen bromide to the C=C bond | -16.2 | -5.2
C=Cc1cncnc1C + hydrogen chloride (Cl) = Cc1ncncc1C(C)Cl: addition of hydrogen chloride to the C=C bond | -13.2 | -2.4
C=Cc1cncnc1C + water (O) = Cc1ncncc1CCO: addition of water to the C=C bond | -7.5 | 3.5
C=Cc1cncnc1C + 1,3-butadiene (C=CC=C) = Cc1ncncc1C1CC=CCC1: Diels-Alder reaction with 1,3-butadiene | -37.5 | -22.7
C=Cc1cncnc1C + chlorine (ClCl) = C=Cc1cnc(Cl)nc1C + hydrogen chloride (Cl): chlorination of the aromatic ring | -30.1 | -29.6
C=Cc1cncnc1C + nitric acid (O[N+](=O)[O-]) = C=Cc1c(C)ncnc1[N+](=O)[O-] + water (O): nitration of the aromatic ring with nitric acid | -24.6 | -23.5
C=Cc1cncnc1C + methane (C) = ethylene (C=C) + Cc1cncnc1C: exchange of groups with methane | 5.4 | 4.3
COC(=O)OCN(C)C + chlorine (ClCl) = COC(=O)OCN(C)CCl + hydrogen chloride (Cl): chlorination of a saturated carbon | -31.1 | -30.6
COC(=O)OCN(C)C + chlorine (ClCl) = CN(C)COC(=O)OCCl + hydrogen chloride (Cl): chlorination of a saturated carbon | -26.1 | -25.2
COC(=O)OCN(C)C + water (O) = CN(C)CO + COC(=O)O: hydrolysis of the C(=O)-O bond | 4.2 | 3.0
COC(=O)OCN(C)C + water (O) = CN(C)COC(=O)O + methanol (CO): hydrolysis of the C(=O)-O bond | 4.5 | 3.3
CC[Si](C)(C)C + chlorine (ClCl) = CC(Cl)[Si](C)(C)C + hydrogen chloride (Cl): chlorination of a saturated carbon | -30.3 | -29.4
CC[Si](C)(C)C + methane (C) = ethane (CC) + C[Si](C)(C)C: exchange of groups with methane | -0.5 | 0.4
CC[Si](C)(C)C + chlorine (ClCl) = C[Si](C)(C)CCCl + hydrogen chloride (Cl): chlorination of a saturated carbon | -29.7 | -29.4
C#Cc1cnc(NS(=O)(=O)c2nnon2)c(B(O)O)n1 + hydrogen ([H][H]) = C=Cc1cnc(NS(=O)(=O)c2nnon2)c(B(O)O)n1: hydrogenation of the C#C bond to C=C | -44.1 | -35.2
C#Cc1cnc(NS(=O)(=O)c2nnon2)c(B(O)O)n1 + methane (C) = acetylene (C#C) + Cc1cnc(NS(=O)(=O)c2nnon2)c(B(O)O)n1: exchange of groups with methane | 4.2 | 3.6
C#Cc1cnc(NS(=O)(=O)c2nnon2)c(B(O)O)n1 + chlorine (ClCl) = C#Cc1nc(B(O)O)c(NS(=O)(=O)c2nnon2)nc1Cl + hydrogen chloride (Cl): chlorination of the aromatic ring | -28.7 | -27.9
C#Cc1cnc(NS(=O)(=O)c2nnon2)c(B(O)O)n1 + nitric acid (O[N+](=O)[O-]) = C#Cc1nc(B(O)O)c(NS(=O)(=O)c2nnon2)nc1[N+](=O)[O-] + water (O): nitration of the aromatic ring with nitric acid | -21.2 | -19.6
ON=CC1CNCC1COc1ccnc2nncnc12 + nitric acid (O[N+](=O)[O-]) = O=[N+]([O-])c1cnc2nncnc2c1OCC1CNCC1C=NO + water (O): nitration of the aromatic ring with nitric acid | -18.7 | -17.4
ON=CC1CNCC1COc1ccnc2nncnc12 + nitric acid (O[N+](=O)[O-]) = O=[N+]([O-])c1nnc2nccc(OCC3CNCC3C=NO)c2n1 + water (O): nitration of the aromatic ring with nitric acid | -21.7 | -20.4
ON=CC1CNCC1COc1ccnc2nncnc12 + hydrogen ([H][H]) = ONCC1CNCC1COc1ccnc2nncnc12: hydrogenation of the C=N bond | -12.0 | -3.6
ON=CC1CNCC1COc1ccnc2nncnc12 + chlorine (ClCl) = ON=CC1CNCC1COc1ccnc2nnc(Cl)nc12 + hydrogen chloride (Cl): chlorination of the aromatic ring | -27.1 | -26.7
ON=CC1CNCC1COc1ccnc2nncnc12 + methane (C) = C=NO + CC1CNCC1COc1ccnc2nncnc12: exchange of groups with methane | 7.7 | 5.1
ON=CC1CNCC1COc1ccnc2nncnc12 + methane (C) = CC1CNCC1C=NO + COc1ccnc2nncnc12: exchange of groups with methane | 8.0 | 4.0
ON=CC1CNCC1COc1ccnc2nncnc12 + chlorine (ClCl) = ON=CC1CNCC1COc1cc(Cl)nc2nncnc12 + hydrogen chloride (Cl): chlorination of the aromatic ring | -30.3 | -29.6
ON=CC1CNCC1COc1ccnc2nncnc12 + chlorine (ClCl) = ON=CC1CNCC1C(Cl)Oc1ccnc2nncnc12 + hydrogen chloride (Cl): chlorination of a saturated carbon | -29.5 | -28.8
Cc1ccc(C2C=CC=CC2=O)cc1 + chlorine (ClCl) = O=C1C=CC=CC1c1ccc(CCl)cc1 + hydrogen chloride (Cl): chlorination of a saturated carbon | -27.3 | -26.2
Cc1ccc(C2C=CC=CC2=O)cc1 + bromine (BrBr) = Cc1ccc(C2C(=O)C=CC(Br)C2Br)cc1: addition of bromine to the C=C bond | -24.2 | -12.1
Cc1ccc(C2C=CC=CC2=O)cc1 + hydrogen bromide (Br) = Cc1ccc(C2C=CC(Br)CC2=O)cc1: addition of hydrogen bromide to the C=C bond | -11.2 | -0.1
Cc1ccc(C2C=CC=CC2=O)cc1 + water (O) = Cc1ccc(C2C=CC=CC2(O)O)cc1: hydration of the carbonyl group | -1.5 | 10.3
Cc1ccc(C2C=CC=CC2=O)cc1 + water (O) = Cc1ccc(C2C(=O)C=CCC2O)cc1: addition of water to the C=C bond | -8.7 | 2.7
Cc1ccc(C2C=CC=CC2=O)cc1 + hydrogen ([H][H]) = Cc1ccc(C2CCC=CC2=O)cc1: hydrogenation of the C=C bond | -25.2 | -16.5
Cc1ccc(C2C=CC=CC2=O)cc1 + methanol (CO) = COC1(O)C=CC=CC1c1ccc(C)cc1: addition of methanol to the carbonyl group | -5.4 | 7.9
Cc1ccc(C2C=CC=CC2=O)cc1 + nitric acid (O[N+](=O)[O-]) = Cc1ccc(C2C=CC=CC2=O)c([N+](=O)[O-])c1 + water (O): nitration of the aromatic ring with nitric acid | -28.4 | -26.2
CCc1cccc2cc(C(=O)O)[nH]c12 + chlorine (ClCl) = CC(Cl)c1cccc2cc(C(=O)O)[nH]c12 + hydrogen chloride (Cl): chlorination of a saturated carbon | -30.7 | -29.7
CCc1cccc2cc(C(=O)O)[nH]c12 + nitric acid (O[N+](=O)[O-]) = CCc1c([N+](=O)[O-])ccc2cc(C(=O)O)[nH]c12 + water (O): nitration of the aromatic ring with nitric acid | -27.7 | -26.0
CCc1cccc2cc(C(=O)O)[nH]c12 = CCc1cccc2cc[nH]c12 + carbon dioxide (O=C=O): loss of carbon dioxide | -1.2 | -12.0
CCc1cccc2cc(C(=O)O)[nH]c12 + methylamine (CN) = CCc1cccc2cc(C(=O)NC)[nH]c12 + water (O): condensation of the acid with methylamine | -7.2 | -7.0
CCc1cccc2cc(C(=O)O)[nH]c12 + chlorine (ClCl) = O=C(O)c1cc2cccc(CCCl)c2[nH]1 + hydrogen chloride (Cl): chlorination of a saturated carbon | -28.6 | -27.6
CCc1cccc2cc(C(=O)O)[nH]c12 + methanol (CO) = CCc1cccc2cc(C(=O)OC)[nH]c12 + water (O): esterification with methanol | -4.9 | -3.9
CCc1cccc2cc(C(=O)O)[nH]c12 + chlorine (ClCl) = CCc1cccc2c(Cl)c(C(=O)O)[nH]c12 + hydrogen chloride (Cl): chlorination of the aromatic ring | -25.8 | -25.3
CC(C)(C)Sc1cnc(F)c(CC(=O)O)n1 + hydrogen peroxide (OO) = CC(C)(C)S(=O)c1cnc(F)c(CC(=O)O)n1 + water (O): oxidation of the sulfur atom with hydrogen peroxide | -50.4 | -49.0
CC(C)(C)Sc1cnc(F)c(CC(=O)O)n1 + nitric acid (O[N+](=O)[O-]) = CC(C)(C)Sc1nc(CC(=O)O)c(F)nc1[N+](=O)[O-] + water (O): nitration of the aromatic ring with nitric acid | -22.3 | -21.0
CC(C)(C)Sc1cnc(F)c(CC(=O)O)n1 = Cc1nc(SC(C)(C)C)cnc1F + carbon dioxide (O=C=O): loss of carbon dioxide | -8.6 | -19.9
CC(C)(C)Sc1cnc(F)c(CC(=O)O)n1 + chlorine (ClCl) = CC(C)(C)Sc1nc(CC(=O)O)c(F)nc1Cl + hydrogen chloride (Cl): chlorination of the aromatic ring | -27.1 | -26.4
CC(C)(C)Sc1cnc(F)c(CC(=O)O)n1 + methylamine (CN) = CNC(=O)Cc1nc(SC(C)(C)C)cnc1F + water (O): condensation of the acid with methylamine | -7.8 | -7.0
CC(C)(C)Sc1cnc(F)c(CC(=O)O)n1 + methane (C) = ethane (CC) + CC(C)Sc1cnc(F)c(CC(=O)O)n1: exchange of groups with methane | 3.6 | 2.2
CC(C)(C)Sc1cnc(F)c(CC(=O)O)n1 + chlorine (ClCl) = CC(C)(CCl)Sc1cnc(F)c(CC(=O)O)n1 + hydrogen chloride (Cl): chlorination of a saturated carbon | -29.3 | -27.9
CC(C)(C)Sc1cnc(F)c(CC(=O)O)n1 + chlorine (ClCl) = CC(C)(C)Sc1cnc(F)c(C(Cl)C(=O)O)n1 + hydrogen chloride (Cl): chlorination of a saturated carbon | -23.2 | -22.5
NCc1cc(C(F)(F)F)n[nH]1 + nitric acid (O[N+](=O)[O-]) = NCc1[nH]nc(C(F)(F)F)c1[N+](=O)[O-] + water (O): nitration of the aromatic ring with nitric acid | -25.2 | -23.4
NCc1cc(C(F)(F)F)n[nH]1 + chlorine (ClCl) = NC(Cl)c1cc(C(F)(F)F)n[nH]1 + hydrogen chloride (Cl): chlorination of a saturated carbon | -32.5 | -31.6
NCc1cc(C(F)(F)F)n[nH]1 + methane (C) = methylamine (CN) + Cc1cc(C(F)(F)F)n[nH]1: exchange of groups with methane | 5.4 | 2.7
NCc1cc(C(F)(F)F)n[nH]1 + chlorine (ClCl) = NCc1[nH]nc(C(F)(F)F)c1Cl + hydrogen chloride (Cl): chlorination of the aromatic ring | -24.9 | -24.4
NCc1cc(C(F)(F)F)n[nH]1 + methane (C) = Cc1cc(CN)[nH]n1 + fluoroform (FC(F)F): exchange of groups with methane | 3.3 | 1.1
COC(=O)c1oc(C#N)cc1OC + nitric acid (O[N+](=O)[O-]) = COC(=O)c1oc(C#N)c([N+](=O)[O-])c1OC + water (O): nitration of the aromatic ring with nitric acid | -18.2 | -17.2
COC(=O)c1oc(C#N)cc1OC + chlorine (ClCl) = COC(=O)c1oc(C#N)cc1OCCl + hydrogen chloride (Cl): chlorination of a saturated carbon | -30.3 | -29.4
COC(=O)c1oc(C#N)cc1OC + water (O) = methanol (CO) + COc1cc(C#N)oc1C(=O)O: hydrolysis of the C(=O)-O bond | 5.1 | 3.9
COC(=O)c1oc(C#N)cc1OC + methane (C) = methyl formate (COC=O) + COc1cc(C#N)oc1C: exchange of groups with methane | 3.9 | 1.2
COC(=O)c1oc(C#N)cc1OC + chlorine (ClCl) = COC(=O)c1oc(C#N)c(Cl)c1OC + hydrogen chloride (Cl): chlorination of the aromatic ring | -24.2 | -23.8
COC(=O)c1oc(C#N)cc1OC + methane (C) = hydrogen cyanide (C#N) + COC(=O)c1oc(C)cc1OC: exchange of groups with methane | 1.8 | 1.1
COC(=O)c1oc(C#N)cc1OC + chlorine (ClCl) = COc1cc(C#N)oc1C(=O)OCCl + hydrogen chloride (Cl): chlorination of a saturated carbon | -27.8 | -26.9
COC(=O)c1oc(C#N)cc1OC + water (O) = COC(=O)c1oc(C(N)=O)cc1OC: addition of water to the C≡N bond | -24.3 | -13.2